# Bond lengths and angles, computed (isolated molecules, atoms numbered as in the SMILES, hydrogens last)

## CN(C)[C@]12N[C@@H](Cl)C[C@]1(C)C[C@]1(Br)OCN[C@@H]12

| bond | length (Å) |
| --- | --- |
| C1-N2 | 1.457 |
| N2-C3 | 1.452 |
| N2-C4 | 1.483 |
| C4-N5 | 1.453 |
| N5-C6 | 1.449 |
| C6-Cl7 | 1.815 |
| C6-C8 | 1.554 |
| C8-C9 | 1.532 |
| C9-C10 | 1.548 |
| C9-C11 | 1.534 |
| C11-C12 | 1.547 |
| C12-Br13 | 2.012 |
| C12-O14 | 1.368 |
| O14-C15 | 1.440 |
| C15-N16 | 1.449 |
| N16-C17 | 1.455 |
| C9-C4 | 1.550 |
| C17-C12 | 1.563 |
| C17-C4 | 1.544 |

| angle | value (degrees) |
| --- | --- |
| C1-N2-C3 | 108.1 |
| C1-N2-C4 | 110.8 |
| C3-N2-C4 | 121.9 |
| N2-C4-N5 | 114.5 |
| N2-C4-C9 | 116.3 |
| N2-C4-C17 | 105.3 |
| N5-C4-C9 | 99.5 |
| N5-C4-C17 | 121.3 |
| C9-C4-C17 | 99.4 |
| C4-N5-C6 | 106.7 |
| N5-C6-Cl7 | 110.4 |
| N5-C6-C8 | 106.9 |
| Cl7-C6-C8 | 112.0 |
| C6-C8-C9 | 101.6 |

## C#CCNCC1CC1

| bond | length (Å) |
| --- | --- |
| C1#C2 | 1.206 |
| C2-C3 | 1.473 |
| C3-N4 | 1.456 |
| N4-C5 | 1.458 |
| C5-C6 | 1.499 |
| C6-C7 | 1.499 |
| C7-C8 | 1.505 |
| C8-C6 | 1.504 |

| angle | value (degrees) |
| --- | --- |
| C1-C2-C3 | 177.2 |
| C2-C3-N4 | 114.6 |
| C3-N4-C5 | 113.1 |
| N4-C5-C6 | 110.2 |
| C5-C6-C7 | 119.0 |
| C5-C6-C8 | 118.3 |
| C7-C6-C8 | 60.1 |
| C6-C7-C8 | 60.1 |
| C7-C8-C6 | 59.8 |